Heats of reaction (computed, isolated molecules, 298.15 K, machine-learned potential, ±3 kJ/mol)

reaction: type | heat of reaction (kJ/mol) | Gibbs energy of reaction (kJ/mol)
acetic acid, CC(=O)O + CC(N)CCN = CC(=O)NC(C)CCN + water, O: reverse of the hydrolysis of the C(=O)-N bond | -32 | -26
ethane, CC + CC(CCN)NC=O = CC(=O)NC(C)CCN + methane, C: reverse of the exchange of groups with methane | -39 | -38